**Conformers (calculated, isolated molecules, atoms numbered as in the SMILES, hydrogens last, machine-learned potential, ±0.1 kcal/mol)**

**C=Cc1nc(Cc2ccccc2)nc2nncc(C=O)c12**

conformer: shape | relative energy (kcal/mol)
- 1: C1-C2-C3-N4 27°; N4-C5-C6-C7 -72°; C5-C6-C7-C8 96°; C17-C18-C19-O20 31° | 0.00
- 2: C1-C2-C3-N4 26°; N4-C5-C6-C7 83°; C5-C6-C7-C8 84°; C17-C18-C19-O20 31° | 0.32
- 3: C1-C2-C3-N4 24°; N4-C5-C6-C7 75°; C5-C6-C7-C8 86°; C17-C18-C19-O20 31° | 0.34
- 4: C1-C2-C3-N4 -16°; N4-C5-C6-C7 84°; C5-C6-C7-C8 86°; C17-C18-C19-O20 153° | 1.00
- 5: C1-C2-C3-N4 -15°; N4-C5-C6-C7 -78°; C5-C6-C7-C8 -83°; C17-C18-C19-O20 152° | 1.10

**C=Cc1nc(N)nc(N(C)C)n1**

- 1: C1-C2-C3-N4 0°; N4-C5-N6-H16 -167°; N7-C8-N9-C10 172° | 0.00
- 2: C1-C2-C3-N4 -178°; N4-C5-N6-H16 168°; N7-C8-N9-C10 9° | 0.10

**C=Cc1nc(NN)n(C(=O)Nc2ccoc2)n1**

- 1: C1-C2-C3-N4 0°; N4-C5-N6-N7 -11°; C5-N6-N7-H22 73°; C5-N8-C9-O10 1°; N8-C9-N11-C12 179°; hydrogen bond N6-H···O10 2.09 Å | 0.00
- 2: C1-C2-C3-N4 0°; N4-C5-N6-N7 12°; C5-N6-N7-H22 39°; C5-N8-C9-O10 -1°; N8-C9-N11-C12 -180°; hydrogen bond N6-H···O10 2.09 Å | 1.26
- 3: C1-C2-C3-N4 180°; N4-C5-N6-N7 -13°; C5-N6-N7-H22 75°; C5-N8-C9-O10 2°; N8-C9-N11-C12 -180°; hydrogen bond N6-H···O10 2.10 Å | 1.60
- 4: C1-C2-C3-N4 1°; N4-C5-N6-N7 132°; C5-N6-N7-H22 78°; C5-N8-C9-O10 5°; N8-C9-N11-C12 180°; hydrogen bond N7-H···O10 2.02 Å; hydrogen bond N11-H···N17 2.08 Å | 6.78

**C=Cc1nc(OC(F)(F)F)nc(C(N)=O)c1N**

- 1: C1-C2-C3-N4 14°; N4-C5-O6-C7 4°; C5-O6-C7-F8 60°; N11-C12-C13-N14 2°; C12-C13-N14-H21 -179°; hydrogen bond N17-H···O15 1.91 Å | 0.00
- 2: C1-C2-C3-N4 149°; N4-C5-O6-C7 179°; C5-O6-C7-F8 62°; N11-C12-C13-N14 -3°; C12-C13-N14-H21 179°; hydrogen bond N17-H···O15 1.90 Å | 0.81
- 3: C1-C2-C3-N4 150°; N4-C5-O6-C7 -5°; C5-O6-C7-F8 64°; N11-C12-C13-N14 -3°; C12-C13-N14-H21 178°; hydrogen bond N17-H···O15 1.90 Å | 1.04

**C=Cc1nc(S(=O)(=O)Nc2cccc(S)n2)ccc1B(O)O**

- 1: C1-C2-C3-N4 1°; N4-C5-S6-O7 -123°; C5-S6-N9-C10 65°; S6-N9-C10-C11 31°; C13-C14-S15-H30 -180° | 0.00
- 2: C1-C2-C3-N4 -13°; N4-C5-S6-O7 148°; C5-S6-N9-C10 52°; S6-N9-C10-C11 41°; C13-C14-S15-H30 179° | 0.55
- 3: C1-C2-C3-N4 -11°; N4-C5-S6-O7 148°; C5-S6-N9-C10 50°; S6-N9-C10-C11 41°; C13-C14-S15-H30 180° | 0.57
- 4: C1-C2-C3-N4 1°; N4-C5-S6-O7 63°; C5-S6-N9-C10 68°; S6-N9-C10-C11 48°; C13-C14-S15-H30 -178° | 1.06
- 5: C1-C2-C3-N4 5°; N4-C5-S6-O7 161°; C5-S6-N9-C10 49°; S6-N9-C10-C11 -171°; C13-C14-S15-H30 -179° | 3.34

**C=Cc1nc(S(N)(=O)=O)c(F)nc1[Si](C)(C)C**

- 1: C1-C2-C3-N4 -1°; N4-C5-S6-N7 3°; C5-S6-N7-H21 -64°; N12-C13-Si14-C15 120° | 0.00
- 2: C1-C2-C3-N4 0°; N4-C5-S6-N7 -126°; C5-S6-N7-H21 -107°; N12-C13-Si14-C15 118° | 0.80
- 3: C1-C2-C3-N4 0°; N4-C5-S6-N7 1°; C5-S6-N7-H21 110°; N12-C13-Si14-C15 0° | 1.85